Vibrations, calculated (isolated molecules, harmonic)

**COC(=O)[C@H]1C[C@@]1(C)CN, C7H13NO2**

Harmonic vibrations (cm^-1): 35, 80, 116, 145, 167, 194, 209, 239, 257, 304, 325, 364, 410, 432, 530, 678, 700, 800, 850, 860, 888, 929, 958, 978, 986, 1040, 1070, 1085, 1102, 1119, 1127, 1186, 1200, 1208, 1227, 1288, 1339, 1368, 1413, 1431, 1448, 1479, 1489, 1496, 1499, 1509, 1512, 1519, 1660, 1777, 3033, 3036, 3063, 3078, 3105, 3130, 3141, 3144, 3178, 3200, 3237, 3494, 3580
Zero-point energy: 5.421 eV
Entropy at 298.15 K (vibrations below 60 cm^-1 counted as 60): 433.8 J/(mol K)
Rotational constants (GHz): 2.126, 0.899, 0.805

**COC(=O)[C@H]1C[C@H]1/C=N/CC(=O)N1CC[C@@H]1P(C)C, C13H21N2O3P**

Harmonic vibrations (cm^-1): 13, 21, 26, 34, 38, 72, 77, 86, 124, 133, 150, 162, 170, 175, 191, 197, 202, 218, 242, 265, 270, 322, 329, 352, 396, 440, 441, 477, 486, 563, 659, 677, 682, 699, 732, 762, 798, 800, 828, 839, 847, 875, 889, 908, 916, 930, 957, 967, 970, 981, 999, 1024, 1038, 1059, 1061, 1086, 1101, 1122, 1137, 1158, 1186, 1187, 1195, 1213, 1219, 1226, 1235, 1248, 1250, 1271, 1287, 1317, 1329, 1333, 1336, 1350, 1425, 1438, 1456, 1464, 1465, 1476, 1477, 1481, 1491, 1495, 1496, 1497, 1508, 1527, 1710, 1724, 1784, 3023, 3029, 3030, 3032, 3061, 3067, 3078, 3084, 3092, 3110, 3117, 3123, 3125, 3142, 3148, 3150, 3152, 3182, 3193, 3212, 3252
Zero-point energy: 9.030 eV
Entropy at 298.15 K (vibrations below 60 cm^-1 counted as 60): 647.1 J/(mol K)
Rotational constants (GHz): 0.974, 0.107, 0.105

**COC(=O)[C@H]1C[C@H]1/C=N\CC(=O)N1CC[C@@H]1P(C)C, C13H21N2O3P**

Harmonic vibrations (cm^-1): 22, 26, 36, 39, 55, 70, 95, 104, 127, 148, 158, 170, 177, 202, 207, 214, 218, 232, 260, 262, 275, 318, 342, 358, 397, 424, 458, 531, 560, 603, 625, 656, 676, 701, 728, 731, 783, 790, 827, 840, 857, 871, 889, 893, 919, 933, 953, 964, 967, 977, 988, 1011, 1016, 1044, 1058, 1085, 1092, 1117, 1139, 1153, 1173, 1186, 1193, 1216, 1218, 1234, 1238, 1242, 1246, 1265, 1299, 1313, 1319, 1330, 1332, 1363, 1429, 1438, 1451, 1459, 1465, 1475, 1478, 1481, 1493, 1497, 1499, 1504, 1508, 1521, 1695, 1706, 1785, 3025, 3036, 3050, 3066, 3068, 3071, 3090, 3097, 3114, 3122, 3123, 3124, 3136, 3139, 3146, 3150, 3151, 3184, 3192, 3211, 3248
Zero-point energy: 9.048 eV
Entropy at 298.15 K (vibrations below 60 cm^-1 counted as 60): 634.5 J/(mol K)
Rotational constants (GHz): 0.649, 0.175, 0.163

**COC(=O)[C@H]1C[C@@H]1/C=N/CC(=O)N1CC[C@H]1P(C)C, C13H21N2O3P**

Harmonic vibrations (cm^-1): 11, 19, 29, 46, 53, 65, 85, 96, 112, 142, 151, 163, 172, 180, 202, 204, 215, 224, 235, 257, 277, 316, 339, 352, 389, 409, 449, 464, 575, 602, 649, 686, 697, 705, 725, 730, 760, 786, 828, 839, 861, 871, 889, 895, 931, 941, 956, 965, 969, 983, 1001, 1023, 1047, 1059, 1067, 1086, 1101, 1119, 1123, 1152, 1153, 1172, 1186, 1210, 1218, 1225, 1236, 1242, 1245, 1266, 1300, 1313, 1315, 1333, 1339, 1364, 1398, 1438, 1448, 1459, 1465, 1474, 1475, 1480, 1484, 1496, 1497, 1500, 1508, 1521, 1710, 1719, 1785, 3018, 3024, 3032, 3037, 3065, 3066, 3067, 3071, 3090, 3113, 3118, 3124, 3125, 3137, 3149, 3149, 3149, 3181, 3200, 3216, 3255
Zero-point energy: 9.028 eV
Entropy at 298.15 K (vibrations below 60 cm^-1 counted as 60): 644.1 J/(mol K)
Rotational constants (GHz): 0.662, 0.137, 0.132

**COC(=O)[C@H]1C[C@@H]1C[C@H](O)SCB(O)O, C8H15BO5S**

Harmonic vibrations (cm^-1): 24, 28, 35, 47, 61, 70, 93, 123, 151, 158, 183, 207, 233, 259, 319, 329, 353, 376, 399, 444, 465, 471, 503, 515, 526, 643, 659, 742, 752, 784, 821, 825, 843, 847, 867, 933, 952, 987, 1009, 1016, 1058, 1070, 1081, 1121, 1122, 1126, 1137, 1148, 1185, 1187, 1219, 1222, 1230, 1240, 1298, 1312, 1354, 1363, 1368, 1423, 1439, 1446, 1468, 1482, 1483, 1496, 1500, 1510, 1790, 3026, 3030, 3066, 3074, 3086, 3089, 3149, 3151, 3178, 3193, 3197, 3250, 3793, 3819, 3902
Zero-point energy: 6.567 eV
Entropy at 298.15 K (vibrations below 60 cm^-1 counted as 60): 567.7 J/(mol K)
Rotational constants (GHz): 1.233, 0.176, 0.166

**COC(=O)[C@H]1C[C@@H]1C[C@@H](O)SCB(O)O, C8H15BO5S**

Harmonic vibrations (cm^-1): 14, 26, 44, 51, 66, 76, 114, 126, 150, 156, 192, 204, 241, 300, 321, 335, 347, 365, 420, 429, 451, 476, 493, 527, 594, 651, 664, 695, 751, 759, 822, 826, 848, 864, 904, 944, 962, 994, 1031, 1049, 1058, 1064, 1076, 1082, 1112, 1118, 1137, 1145, 1183, 1186, 1207, 1223, 1233, 1244, 1276, 1324, 1334, 1378, 1384, 1408, 1430, 1451, 1460, 1480, 1489, 1496, 1507, 1509, 1786, 3023, 3037, 3042, 3066, 3090, 3108, 3148, 3148, 3178, 3180, 3197, 3248, 3805, 3824, 3855
Zero-point energy: 6.572 eV
Entropy at 298.15 K (vibrations below 60 cm^-1 counted as 60): 562.4 J/(mol K)
Rotational constants (GHz): 0.848, 0.222, 0.210